Tautomeric equilibria (calculated, gas phase, 298.15 K, ±1.2 to 4 kJ/mol):

tautomer A,tautomer B,ΔH (A to B) (kJ/mol),ΔG (A to B) (kJ/mol)
CSc1ncc(C=O)[nH]1,CSc1nc(C=O)c[nH]1,10,9
CSC1=NC(C=O)C=N1,CSc1nc(C=O)c[nH]1,-78,-77
CSC1=NC(=CO)C=N1,CSc1nc(C=O)c[nH]1,-45,-47
CC(C)=C1C=NC(CN)=CN1,CC(C)c1cnc(CN)cn1,-87,-84
OC(=Nc1csnn1)C1C=CC=C2CCN=C21,O=C(Nc1csnn1)c1cccc2c1NCC2,-157,-155
O=C(Nc1csnn1)C1C=CC=C2CCN=C21,O=C(Nc1csnn1)c1cccc2c1NCC2,-103,-101
OC(=Nc1csnn1)c1cccc2c1NCC2,O=C(Nc1csnn1)c1cccc2c1NCC2,-28,-30
C=C(O)C1CCCC1OC,COC1CCCC1C(C)=O,-44,-47
COC1CCCC1=C(C)O,COC1CCCC1C(C)=O,-30,-32
OC1=CCCC1,cyclopentanone (O=C1CCCC1),-49,-48
O=S(=O)(OCC=C(O)O)c1ccccc1,O=C(O)CCOS(=O)(=O)c1ccccc1,-84,-87
S=c1ccc(Cl)c[nH]1,Sc1ccc(Cl)cn1,-14,-16
CC(C)=C1N=CC=C(S(C)(=O)=O)N1,CC(C)c1nccc(S(C)(=O)=O)n1,-92,-89
CC(C)=C1N=C(S(C)(=O)=O)C=CN1,CC(C)c1nccc(S(C)(=O)=O)n1,-85,-81
COC(=O)CN=C(O)CN(C)C,COC(=O)CNC(=O)CN(C)C,-63,-64
COC(=O)CNC(O)=CN(C)C,COC(=O)CNC(=O)CN(C)C,-95,-93
COC(O)=CNC(=O)CN(C)C,COC(=O)CNC(=O)CN(C)C,-89,-91
COC(O)=CNC(O)=CN(C)C,COC(=O)CNC(=O)CN(C)C,-204,-201
OC=CC=CCBr,O=CCC=CCBr,-14,-15
CC#CC(C)C=C1C=CC(=N)C=C1,CC#CC(C)=Cc1ccc(N)cc1,-96,-97
C#Cc1nc2c(s1)CC(=CC(F)=C1C=CSC1C=O)C2,C#Cc1nc2c(s1)CC(C=C(F)c1ccsc1C=O)C2,-60,-58
C#Cc1nc2c(s1)CC(=CC(F)=c1ccsc1=CO)C2,C#Cc1nc2c(s1)CC(C=C(F)c1ccsc1C=O)C2,-71,-69